Enthalpies of isomers, calculated (gas phase, 298.15 K)

**C7H14OS (±0.8 kJ/mol)**

| isomer | relative enthalpy (kJ/mol) |
| --- | --- |
| CS[C@H]1C[C@H](CCO)C1 | 3 |
| CS[C@H]1C[C@@H](CCO)C1 | 0 |

**C8H13NO2S (±2 kJ/mol)**

| isomer | relative enthalpy (kJ/mol) |
| --- | --- |
| C=CCCC(=O)SCNC(C)=O | 6 |
| CC(=O)NCC(=S)OCC1CC1 | 91 |
| C=CCCC(=S)OCNC(C)=O | 53 |
| C=C(C)COC(=S)CNC(C)=O | 55 |
| C=C(C)CSC(=O)CNC(C)=O | 0 |

**C7H13NO4S (±1 kJ/mol)**

| isomer | relative enthalpy (kJ/mol) |
| --- | --- |
| CC(=O)N[C@@H]1CO[C@H](S(C)(=O)=O)C1 | 0 |
| CC(=O)N[C@@H]1CO[C@@H](S(C)(=O)=O)C1 | 12 |

**C6H12O2S2 (±0.8 kJ/mol)**

| isomer | relative enthalpy (kJ/mol) |
| --- | --- |
| CO[C@@H](O[C@@]1(C)CS1)SC | 0 |
| CO[C@@H](O[C@]1(C)CS1)SC | 3 |